Tautomers (calculated, gas phase, 298.15 K, ±1.4 to 3 kJ/mol):

tautomer A: tautomer B; ΔH (A to B) (kJ/mol); ΔG (A to B) (kJ/mol); B at equilibrium (%)
Nc1ccc(CC=S)cc1: Nc1ccc(C=CS)cc1; -14.0; -15.9; >99
NCC(=O)c1cccc(Br)c1: NC=C(O)c1cccc(Br)c1; 25.8; 28.2; <1
NCC(=O)c1cccc(Br)c1: N=CC(O)c1cccc(Br)c1; 34.7; 38.4; <1
CC(C)(C)C=CS: CC(C)(C)CC=S; 3.3; 3.5; 20
COP(=O)(OC)OCC(=O)CCO: COP(=O)(OC)OCC(O)=CCO; 53.0; 49.5; <1
COP(=O)(OC)OCC(=O)CCO: COP(=O)(OC)OC=C(O)CCO; 45.7; 40.2; <1
CC(=O)Oc1cccc(S(=O)(=O)NCN)c1: C=C(O)Oc1cccc(S(=O)(=O)NCN)c1; 111.7; 112.1; <1
COCNC(=O)C(C[N+](=O)[O-])N(C)C: COCNC(O)=C(C=[N+]([O-])O)N(C)C; 87.8; 88.2; <1
COCNC(=O)C(C[N+](=O)[O-])N(C)C: COCN=C(O)C(C=[N+]([O-])O)N(C)C; 113.9; 117.6; <1
COCNC(=O)C(C[N+](=O)[O-])N(C)C: COCN=C(O)C(C[N+](=O)[O-])N(C)C; 53.8; 54.8; <1
COCNC(=O)C(C[N+](=O)[O-])N(C)C: COCNC(=O)C(C=[N+]([O-])O)N(C)C; 48.8; 48.7; <1